**Geometry (calculated, gas phase, Å, at the energy minimum)**

**O=C(C[C@H]1CCCC[C@H]1/C=N\O)[C@@H]1C[C@@H]2CCCC[C@@H]2C1, C18H29NO2**

50
O=C(C[C@H]1CCCC[C@H]1/C=N\O)[C@@H]1C[C@@H]2CCCC[C@@H]2C1 C18H29NO2
O -1.50 -0.75 1.89
C -0.87 0.03 1.21
C -1.43 1.42 0.94
C -2.67 1.32 0.05
C -3.35 2.68 -0.13
C -4.61 2.57 -0.98
C -4.31 1.93 -2.33
C -3.65 0.57 -2.15
C -2.37 0.66 -1.31
C -1.30 1.39 -2.06
N -0.42 0.88 -2.84
O -0.55 -0.52 -2.92
C 0.47 -0.30 0.62
C 0.84 -1.78 0.61
C 2.34 -1.77 0.32
C 3.09 -3.02 0.74
C 4.59 -2.74 0.75
C 4.96 -1.69 1.81
C 3.75 -0.85 2.23
C 2.87 -0.49 1.04
C 1.62 0.32 1.44
H -1.71 1.86 1.89
H -0.67 2.05 0.47
H -3.38 0.66 0.56
H -2.65 3.39 -0.59
H -3.59 3.09 0.86
H -5.34 1.97 -0.45
H -5.05 3.56 -1.12
H -5.23 1.82 -2.91
H -3.65 2.58 -2.91
H -3.41 0.11 -3.12
H -4.34 -0.10 -1.64
H -2.01 -0.36 -1.13
H -1.21 2.47 -1.99
H 0.16 -0.75 -3.52
H 0.51 0.10 -0.40
H 0.27 -2.35 -0.12
H 0.64 -2.20 1.59
H 2.48 -1.63 -0.75
H 2.77 -3.34 1.74
H 2.86 -3.84 0.06
H 5.16 -3.66 0.92
H 4.88 -2.38 -0.25
H 5.38 -2.17 2.69
H 5.74 -1.03 1.42
H 4.08 0.06 2.74
H 3.14 -1.40 2.94
H 3.47 0.10 0.33
H 1.74 1.39 1.28
H 1.42 0.16 2.50

Rotational constants (GHz): 0.704, 0.146, 0.135

**O=C(CC1CCCCCC1)c1cccc2c1CCCCN2, C19H27NO**

48
O=C(CC1CCCCCC1)c1cccc2c1CCCCN2 C19H27NO
O 1.36 1.69 2.22
C 0.81 0.62 2.03
C 1.56 -0.69 2.10
C 1.52 -1.46 0.78
C 2.05 -2.87 0.99
C 2.33 -3.66 -0.29
C 1.33 -3.44 -1.43
C 1.70 -2.26 -2.33
C 1.55 -0.87 -1.70
C 2.23 -0.69 -0.34
C -0.65 0.56 1.67
C -1.43 -0.40 2.30
C -2.79 -0.47 2.05
C -3.36 0.43 1.17
C -2.59 1.40 0.52
C -1.20 1.47 0.74
C -0.29 2.41 -0.04
C -0.74 2.70 -1.47
C -1.77 3.83 -1.54
C -2.82 3.65 -0.46
N -3.26 2.26 -0.37
H 2.59 -0.45 2.38
H 1.14 -1.31 2.89
H 0.46 -1.54 0.49
H 1.33 -3.41 1.60
H 2.98 -2.82 1.58
H 3.33 -3.42 -0.66
H 2.36 -4.72 -0.03
H 0.32 -3.33 -1.03
H 1.31 -4.34 -2.05
H 1.08 -2.29 -3.23
H 2.73 -2.39 -2.65
H 1.95 -0.14 -2.40
H 0.49 -0.64 -1.58
H 3.28 -1.00 -0.39
H 2.25 0.37 -0.11
H -0.98 -1.09 3.00
H -3.41 -1.21 2.54
H -4.42 0.40 0.97
H 0.70 1.95 -0.08
H -0.14 3.34 0.51
H 0.13 2.98 -2.06
H -1.15 1.80 -1.91
H -2.24 3.83 -2.52
H -1.28 4.79 -1.40
H -3.70 4.26 -0.68
H -2.44 3.99 0.51
H -4.25 2.17 -0.27

Rotational constants (GHz): 0.475, 0.202, 0.186

**O=C(C[C@H]1CCCCC[C@H]1CO)[C@H]1CN[C@H](S)C1, C14H25NO2S**

43
O=C(C[C@H]1CCCCC[C@H]1CO)[C@H]1CN[C@H](S)C1 C14H25NO2S
O 2.30 0.09 -1.05
C 1.68 -0.40 -0.13
C 0.30 -0.98 -0.28
C -0.47 -0.60 -1.55
C -1.45 -1.72 -1.93
C -2.73 -1.83 -1.09
C -3.75 -0.75 -1.41
C -3.57 0.58 -0.65
C -2.12 0.97 -0.36
C -1.14 0.78 -1.52
C -0.13 1.93 -1.50
O 0.78 1.90 -2.57
C 2.28 -0.53 1.27
C 3.73 -0.05 1.37
N 3.63 1.18 2.16
C 2.59 0.97 3.13
S 3.03 -0.07 4.59
C 1.49 0.35 2.27
H -0.27 -0.78 0.63
H 0.46 -2.06 -0.28
H 0.27 -0.57 -2.36
H -0.91 -2.67 -1.91
H -1.76 -1.57 -2.97
H -3.17 -2.81 -1.31
H -2.49 -1.84 -0.02
H -4.76 -1.12 -1.20
H -3.72 -0.56 -2.48
H -4.05 1.37 -1.23
H -4.11 0.52 0.30
H -2.12 2.02 -0.05
H -1.78 0.42 0.52
H -1.68 0.88 -2.46
H 0.40 1.95 -0.54
H -0.68 2.87 -1.57
H 1.47 1.27 -2.35
H 2.19 -1.58 1.55
H 4.35 -0.81 1.86
H 4.15 0.17 0.39
H 4.51 1.45 2.59
H 2.29 1.91 3.59
H 3.20 -1.22 3.92
H 0.97 1.15 1.75
H 0.77 -0.21 2.86

Rotational constants (GHz): 0.632, 0.189, 0.173

**O=C(C[C@H]1CCCCC[C@H]1CO)[C@H]1CN[C@@H](S)C1, C14H25NO2S**

43
O=C(C[C@H]1CCCCC[C@H]1CO)[C@H]1CN[C@@H](S)C1 C14H25NO2S
O 1.62 -0.43 0.02
C 1.24 0.57 -0.55
C -0.11 0.68 -1.23
C -1.15 -0.40 -0.91
C -0.63 -1.83 -1.19
C -1.67 -2.70 -1.90
C -2.86 -3.13 -1.05
C -3.59 -2.00 -0.32
C -2.78 -1.38 0.82
C -1.84 -0.23 0.46
C -0.90 -0.01 1.64
O -0.38 1.30 1.61
C 2.15 1.79 -0.68
C 1.69 2.93 0.24
N 2.24 2.50 1.52
C 3.62 2.09 1.25
S 4.11 0.94 2.57
C 3.57 1.50 -0.18
H 0.11 0.64 -2.30
H -0.52 1.67 -1.04
H -1.94 -0.23 -1.65
H 0.25 -1.76 -1.83
H -0.29 -2.30 -0.27
H -2.03 -2.15 -2.77
H -1.18 -3.60 -2.28
H -2.51 -3.84 -0.29
H -3.56 -3.67 -1.68
H -4.51 -2.42 0.10
H -3.91 -1.23 -1.03
H -3.46 -1.02 1.59
H -2.19 -2.18 1.29
H -2.44 0.69 0.39
H -0.10 -0.75 1.63
H -1.47 -0.15 2.57
H 0.54 1.32 1.92
H 2.13 2.11 -1.72
H 2.14 3.88 -0.11
H 0.62 3.05 0.31
H 2.20 3.21 2.24
H 4.31 2.94 1.28
H 5.43 1.17 2.48
H 3.76 0.44 -0.16
H 4.31 1.99 -0.80

Rotational constants (GHz): 0.816, 0.194, 0.189

**O=C(C[C@H]1CCCCCN1)[C@H]1C[C@H]2CCCN[C@H]2CCS1, C17H30N2OS**

51
O=C(C[C@H]1CCCCCN1)[C@H]1C[C@H]2CCCN[C@H]2CCS1 C17H30N2OS
O 0.32 -0.79 1.46
C -0.52 -0.70 0.59
C -1.19 -1.91 -0.02
C -0.51 -3.24 0.32
C -1.30 -4.41 -0.27
C -1.14 -4.66 -1.77
C 0.23 -5.24 -2.12
C 1.34 -4.21 -2.32
C 1.24 -2.98 -1.42
N 0.91 -3.31 -0.04
C -0.95 0.65 0.04
C -0.75 1.77 1.06
C -0.80 3.20 0.51
C -1.48 4.13 1.53
C -0.64 4.25 2.80
C 0.77 4.69 2.46
N 1.35 3.79 1.48
C 0.60 3.79 0.23
C 1.41 3.14 -0.88
C 1.50 1.62 -0.89
S -0.02 0.85 -1.51
H -2.21 -1.93 0.39
H -1.31 -1.75 -1.09
H -0.54 -3.34 1.40
H -1.00 -5.32 0.26
H -2.36 -4.25 -0.03
H -1.33 -3.75 -2.34
H -1.91 -5.38 -2.06
H 0.15 -5.84 -3.03
H 0.52 -5.93 -1.32
H 1.34 -3.86 -3.36
H 2.31 -4.70 -2.16
H 0.53 -2.27 -1.86
H 2.21 -2.47 -1.42
H 1.40 -2.68 0.58
H -1.99 0.60 -0.29
H -1.53 1.65 1.81
H 0.19 1.61 1.58
H -1.37 3.23 -0.42
H -1.60 5.12 1.09
H -2.48 3.76 1.76
H -0.60 3.28 3.31
H -1.10 4.96 3.49
H 0.73 5.73 2.08
H 1.40 4.69 3.35
H 2.31 4.06 1.29
H 0.42 4.83 -0.09
H 2.43 3.55 -0.83
H 1.00 3.46 -1.84
H 2.28 1.30 -1.58
H 1.74 1.20 0.09

Rotational constants (GHz): 0.714, 0.131, 0.124

**O=C(C[C@H]1CCCCCN1)[C@H]1C[C@@H]2CCCN[C@@H]2CCS1, C17H30N2OS**

51
O=C(C[C@H]1CCCCCN1)[C@H]1C[C@@H]2CCCN[C@@H]2CCS1 C17H30N2OS
O 2.51 0.80 0.49
C 2.12 -0.26 0.06
C 1.64 -1.36 0.98
C 1.26 -0.88 2.38
C -0.01 -0.01 2.37
C -1.29 -0.72 1.92
C -2.04 -1.46 3.03
C -1.15 -2.29 3.97
C 0.11 -2.89 3.33
N 1.28 -2.02 3.30
C 2.12 -0.60 -1.42
C 0.69 -0.72 -2.00
C -0.34 0.35 -1.64
C -1.51 0.22 -2.62
C -2.60 1.25 -2.36
C -1.98 2.64 -2.36
N -0.95 2.68 -1.33
C 0.19 1.79 -1.59
C 1.06 2.17 -2.80
C 2.55 2.06 -2.48
S 3.24 0.39 -2.44
H 2.47 -2.07 1.07
H 0.83 -1.91 0.49
H 2.08 -0.23 2.70
H -0.15 0.41 3.37
H 0.18 0.84 1.71
H -1.06 -1.42 1.11
H -1.97 0.02 1.49
H -2.78 -2.11 2.57
H -2.59 -0.74 3.63
H -0.82 -1.68 4.81
H -1.75 -3.10 4.40
H 0.40 -3.78 3.89
H -0.10 -3.23 2.31
H 1.44 -1.68 4.24
H 2.57 -1.59 -1.51
H 0.81 -0.77 -3.08
H 0.28 -1.69 -1.70
H -0.72 0.15 -0.63
H -1.13 0.34 -3.64
H -1.92 -0.80 -2.56
H -3.38 1.18 -3.13
H -3.06 1.07 -1.39
H -2.73 3.39 -2.12
H -1.60 2.86 -3.37
H -0.61 3.62 -1.21
H 0.82 1.88 -0.71
H 0.82 1.59 -3.70
H 0.86 3.22 -3.05
H 2.76 2.55 -1.53
H 3.15 2.54 -3.26

Rotational constants (GHz): 0.407, 0.200, 0.154